Calculated enthalpies of isomers (isolated molecules, 298.15 K)

C13H14BrF3 (±0.3 kcal/mol)

isomer: relative enthalpy (kcal/mol)
FC(F)(F)c1ccc([C@@H]2CC[C@H](Br)CC2)cc1: 0.0
FC(F)(F)c1ccc([C@@H]2CC[C@@H](Br)CC2)cc1: 0.2

C12H10O2 (±0.6 kcal/mol)

O=C1C=CC=C[C@H]1Oc1ccccc1: 21.4
C#C[C@H]1C[C@H](c2ccccc2)OC1=O: 24.1
CC#CC(=O)CC(=O)c1ccccc1: 30.9
O=c1ccoc(Cc2ccccc2)c1: 3.7
O=c1cc(C2CC2)oc2ccccc12: 10.6
C#CCC(=O)C(=O)c1ccc(C)cc1: 35.7
C=C/C=C(\C#CC)C(=O)c1ccco1: 63.9
C#C[C@H]1C[C@H](c2ccccc2)C(=O)O1: 25.4
C#CC(=O)CC(=O)Cc1ccccc1: 37.4
C=C(C)c1cc(=O)c2ccccc2o1: 0.0
C#CCC(=O)CC(=O)c1ccccc1: 32.5
C=CCc1cc(=O)c2ccccc2o1: 5.0

C6H6N2O (±0.4 kcal/mol)

CC(=O)c1cccnn1: 14.1
CC(=O)NC=C=CC#N: 24.2
CC(=O)/N=C/C=C/C#N: 13.8
C#Cc1cc(CO)[nH]n1: 44.5
COc1ccc(C#N)[nH]1: 9.7
c1cc([C@H]2CO2)ncn1: 21.3
Cc1cnc(C=O)nc1: 0.0
N#CCC#CCC(N)=O: 21.1